# Bond dissociation enthalpies (computed, gas phase, 298.15 K, ±0.4 kcal/mol)

## O=C(O)c1ncoc1F

bond	radicals formed	bond dissociation enthalpy (kcal/mol)
C-F	O=C(O)c1[c]ocn1 + [F]	130.4
C-H	O=C(O)c1n[c]oc1F + [H]	119.9
C-C	O=[C]O + Fc1[c]nco1	111.9
O-H	[O]C(=O)c1ncoc1F + [H]	110.9
C-O	O=[C]c1ncoc1F + [OH]	109.1

## CC(CO)CF

bond	radicals formed	bond dissociation enthalpy (kcal/mol)
C-F	[CH2]C(C)CO + [F]	113.5
O-H	CC(C[O])CF + [H]	104.9
C-H	[CH2]C(CO)CF + [H]	102.4
C-H	CC([CH]F)CO + [H]	100.2
C-H	C[C](CO)CF + [H]	98.0
C-H	CC([CH]O)CF + [H]	95.7
C-O	[CH2]C(C)CF + [OH]	94.8
C-C	C[CH]CO + [CH2]F	91.4
C-C	[CH3] + OC[CH]CF	90.3
C-C	C[CH]CF + [CH2]O	86.3

## N=C(CS)C1CC1

bond	radicals formed	bond dissociation enthalpy (kcal/mol)
C-H	N=C(CS)C1[CH]C1 + [H]	109.1
C-H	N=C(CS)[C]1CC1 + [H]	102.7
C-C	N=[C]CS + [CH]1CC1	101.1
N-H	[N]=C(CS)C1CC1 + [H]	92.9
S-H	N=C(C[S])C1CC1 + [H]	87.2
C-H	N=C([CH]S)C1CC1 + [H]	86.0
C-C	N=[C]C1CC1 + [CH2]S	82.6
C-S	[CH2]C(=N)C1CC1 + [SH]	65.8